Electron affinities of radicals (calculated, gas phase, 298.15 K, machine-learned potential, ±2 kJ/mol):

| radical | anion | electron affinity (kJ/mol) |
| --- | --- | --- |
| [NH]Cc1ccc(C(N)=O)c(C(N)=O)c1 | [NH-]Cc1ccc(C(N)=O)c(C(N)=O)c1 | 148.4 |
| [NH]C(=O)c1ccc(CN)cc1C(N)=O | [NH-]C(=O)c1ccc(CN)cc1C(N)=O | 358.8 |
| [NH]C(=O)c1cc(CN)ccc1C(N)=O | [NH-]C(=O)c1cc(CN)ccc1C(N)=O | 361.8 |